Binding of pairs of molecules, calculated (gas phase, best geometry found, against the relaxed molecules far apart, machine-learned potential, ±0.004 eV):

pair	binding energy (eV)	closest contact
O[C@@H](S)Cl with acetylene (C#C)	0.182	H···C 2.32 Å